**Tautomers, calculated (gas phase, 298.15 K, ±0.5 kcal/mol)**

tautomer A: tautomer B, ΔH (A to B) (kcal/mol), ΔG (A to B) (kcal/mol), B at equilibrium (%)
NC(=O)c1cc(S)ccn1: N=C(O)C1=NC=CC(=S)C1, 36.4, 36.7, <1
NC(=O)c1cc(S)ccn1: NC(=O)c1cc(=S)cc[nH]1, 7.4, 7.5, <1
NC(=O)c1cc(S)ccn1: N=C(O)c1cc(S)ccn1, 11.6, 12.2, <1
NC(=O)c1cc(S)ccn1: NC(=O)C1=NC=CC(=S)C1, 25.8, 25.4, <1